Enthalpies of isomers, computed (gas phase, 298.15 K):

C7H14O (±0.8 kJ/mol)

| isomer | enthalpy above the lowest of these (kJ/mol) |
| --- | --- |
| CC/C=C\[C@@H](O)CC | 7 |
| CC/C=C/[C@@H](O)CC | 0 |

C11H12N2O2 (±3 kJ/mol)

| isomer | enthalpy above the lowest of these (kJ/mol) |
| --- | --- |
| N#Cc1ccc(C[C@@H](CCO)N=O)cc1 | 176 |
| COCC[C@@H](N=O)c1ccc(C#N)cc1 | 216 |
| COc1ccc(CN(C=O)CC#N)cc1 | 0 |

C13H23NOS (±1.1 kJ/mol)

| isomer | enthalpy above the lowest of these (kJ/mol) |
| --- | --- |
| C1CSCC[C@@H]2NCOC[C@@H]3CC[C@H]3[C@H]2C1 | 0 |
| C1CSCC[C@@H]2NCOC[C@H]3CC[C@@H]3[C@H]2C1 | 0 |
| C1CSCC[C@@H]2NCOC[C@@H]3CC[C@H]3[C@@H]2C1 | 2 |
| C1CSCC[C@@H]2NCOC[C@@H]3CC[C@@H]3[C@H]2C1 | 2 |

C8H13Br (±0.8 kJ/mol)

| isomer | enthalpy above the lowest of these (kJ/mol) |
| --- | --- |
| Br[C@@H]1C[C@@H]2CCC[C@H]1C2 | 3 |
| Br[C@@H]1C[C@H]2CCC[C@@H]1C2 | 0 |